Relaxed molecules: calculated positions (Å); atoms in the order of the SMILES, hydrogens last

C=CNC(=S)NC(F)(F)F

15
C=CNC(=S)NC(F)(F)F
C 1.759 -2.167 -0.660
C 0.533 -1.822 -0.268
N 0.107 -0.493 -0.228
C -1.141 -0.105 0.109
S -2.407 -1.103 0.450
N -1.335 1.276 0.122
C -0.343 2.212 0.458
F 0.618 2.274 -0.477
F 0.284 1.948 1.609
F -0.902 3.408 0.561
H 2.046 -3.204 -0.668
H 2.488 -1.433 -0.975
H -0.218 -2.529 0.047
H 0.770 0.209 -0.515
H -2.259 1.530 0.434

CC(=O)OCC[N+](=O)[O-]

16
CC(=O)OCC[N+](=O)[O-]
C 0.311 -1.931 -1.720
C 0.788 -0.757 -0.925
O 1.860 -0.649 -0.390
O -0.165 0.203 -0.864
C 0.168 1.345 -0.076
C 0.042 1.039 1.399
N -1.352 0.588 1.688
O -2.240 1.413 1.541
O -1.511 -0.572 2.030
H -0.046 -1.600 -2.692
H 1.118 -2.645 -1.832
H -0.526 -2.393 -1.199
H 1.188 1.664 -0.284
H -0.541 2.114 -0.369
H 0.203 1.940 1.986
H 0.705 0.239 1.707

C=C(C)CSSCOC

21
C=C(C)CSSCOC
C -0.688 1.196 1.431
C -1.102 -0.074 1.398
C -1.226 -0.917 2.629
C -1.464 -0.709 0.093
S -0.425 -2.148 -0.351
S 1.453 -1.381 -0.452
C 1.479 -0.687 -2.136
O 0.790 0.518 -2.284
C 1.462 1.606 -1.680
H -0.609 1.779 0.524
H -0.430 1.678 2.362
H -2.251 -1.275 2.747
H -0.586 -1.796 2.560
H -0.953 -0.353 3.518
H -1.426 0.005 -0.725
H -2.465 -1.148 0.138
H 1.016 -1.409 -2.801
H 2.543 -0.571 -2.379
H 2.451 1.744 -2.128
H 1.573 1.452 -0.605
H 0.859 2.491 -1.861

CC(=O)N[C@@H](O)/C=C\Br

17
CC(=O)N[C@@H](O)/C=C\Br
C -2.642 0.714 -0.378
C -1.174 1.026 -0.272
O -0.720 2.131 -0.538
N -0.362 0.019 0.130
C 1.068 0.259 0.215
O 1.373 1.255 1.153
C 1.771 -0.990 0.644
C 2.000 -2.050 -0.121
Br 1.469 -2.160 -1.924
H -2.891 -0.282 -0.018
H -2.934 0.801 -1.422
H -3.197 1.457 0.188
H -0.739 -0.867 0.413
H 1.400 0.568 -0.780
H 0.952 2.057 0.816
H 2.116 -1.005 1.670
H 2.512 -2.934 0.224

CCC(=C=O)CF

14
CCC(=C=O)CF
C -1.625 -0.865 -0.593
C -0.867 0.262 0.092
C 0.626 0.047 0.139
C 1.185 -1.013 -0.409
O 1.682 -1.957 -0.871
C 1.517 1.072 0.742
F 1.563 2.219 -0.054
H -1.314 -0.970 -1.633
H -2.695 -0.669 -0.582
H -1.453 -1.817 -0.091
H -1.061 1.206 -0.421
H -1.229 0.382 1.117
H 1.134 1.390 1.712
H 2.538 0.712 0.854

OCC[C@@H]1C[C@H]1/C=C/S

21
OCC[C@@H]1C[C@H]1/C=C/S
O -1.553 -0.919 -2.077
C -2.450 -0.339 -1.143
C -1.849 0.848 -0.412
C -0.657 0.467 0.427
C 0.356 1.505 0.816
C 0.735 0.448 -0.179
C 1.681 -0.640 0.160
C 2.561 -0.593 1.163
S 3.678 -1.852 1.648
H -0.752 -1.145 -1.599
H -3.318 -0.028 -1.721
H -2.785 -1.089 -0.419
H -2.619 1.292 0.225
H -1.552 1.607 -1.140
H -0.835 -0.302 1.170
H 0.206 2.507 0.441
H 0.777 1.450 1.808
H 0.770 0.776 -1.212
H 1.638 -1.532 -0.458
H 2.648 0.289 1.783
H 3.320 -2.747 0.721